Calculated bonds broken and formed (isolated molecules, 298.15 K, bond dissociation enthalpies in kcal/mol, ±0.5 kcal/mol)

c1csc(C2COO2)c1 + F → FC1COO1 + c1ccsc1; broken C-C in c1csc(C2COO2)c1 106.5, F-H in F 136.3; formed C-F in FC1COO1 117.0, C-H in c1ccsc1 117.9; ΔH 242.8 - 234.9 = 7.9 kcal/mol

c1cnnc(C2CC2)c1 + N → NC1CC1 + c1ccnnc1; broken C-C in c1cnnc(C2CC2)c1 112.2, N-H in N 107.2; formed C-N in NC1CC1 95.6, C-H in c1ccnnc1 108.7; ΔH 219.4 - 204.3 = 15.1 kcal/mol